Conformers (calculated, isolated molecules, atoms numbered as in the SMILES, hydrogens last, machine-learned potential, ±0.1 kcal/mol)

FC(F)(F)N1CCN(C2CC2)CC1:

| conformer | shape | energy above the lowest (kcal/mol) |
| --- | --- | --- |
| 1 | F1-C2-N5-C6 -56°; C7-N8-C9-C10 -153°; C2 on N5 equatorial; C9 on N8 equatorial | 0.00 |
| 2 | F1-C2-N5-C6 53°; C7-N8-C9-C10 -84°; C2 on N5 axial; C9 on N8 equatorial | 2.07 |
| 3 | F1-C2-N5-C6 -67°; C7-N8-C9-C10 55°; C2 on N5 axial; C9 on N8 equatorial | 6.35 |
| 4 | F1-C2-N5-C6 169°; C7-N8-C9-C10 151° | 8.22 |

S[C@@H]1C[N@@]1[C@@H]1CO1:

| conformer | shape | energy above the lowest (kcal/mol) |
| --- | --- | --- |
| 1 | H8-S1-C2-C3 -95°; C3-N4-C5-C6 120° | 0.00 |
| 2 | H8-S1-C2-C3 38°; C3-N4-C5-C6 121° | 0.04 |
| 3 | H8-S1-C2-C3 35°; C3-N4-C5-C6 14° | 4.29 |
| 4 | H8-S1-C2-C3 -95°; C3-N4-C5-C6 13° | 4.43 |

S[C@@H]1C[N@@]1[C@H]1CO1:

| conformer | shape | energy above the lowest (kcal/mol) |
| --- | --- | --- |
| 1 | H8-S1-C2-C3 -93°; C3-N4-C5-C6 -53° | 0.00 |
| 2 | H8-S1-C2-C3 36°; C3-N4-C5-C6 -52° | 0.06 |
| 3 | H8-S1-C2-C3 -93°; C3-N4-C5-C6 56° | 4.61 |
| 4 | H8-S1-C2-C3 43°; C3-N4-C5-C6 69° | 4.76 |

S[C@@H]1C[N@]1[C@@H]1CO1:

| conformer | shape | energy above the lowest (kcal/mol) |
| --- | --- | --- |
| 1 | H8-S1-C2-C3 23°; C3-N4-C5-C6 60° | 0.00 |
| 2 | H8-S1-C2-C3 160°; C3-N4-C5-C6 67° | 0.56 |
| 3 | H8-S1-C2-C3 154°; C3-N4-C5-C6 177° | 2.50 |
| 4 | H8-S1-C2-C3 -74°; C3-N4-C5-C6 66° | 2.72 |
| 5 | H8-S1-C2-C3 -73°; C3-N4-C5-C6 -174° | 4.43 |

S[C@@H]1C[N@]1[C@H]1CO1:

| conformer | shape | energy above the lowest (kcal/mol) |
| --- | --- | --- |
| 1 | H8-S1-C2-C3 147°; C3-N4-C5-C6 131° | 0.00 |
| 2 | H8-S1-C2-C3 -57°; C3-N4-C5-C6 130° | 2.44 |
| 3 | H8-S1-C2-C3 7°; C3-N4-C5-C6 10° | 3.55 |
| 4 | H8-S1-C2-C3 -70°; C3-N4-C5-C6 20° | 3.68 |

CC(=O)/C=C/C(=O)OCC(C)(C)C:

| conformer | shape | energy above the lowest (kcal/mol) |
| --- | --- | --- |
| 1 | C1-C2-C4-C5 0°; C4-C5-C6-O7 0°; C5-C6-O8-C9 180°; C6-O8-C9-C10 -180°; O8-C9-C10-C11 -61° | 0.00 |
| 2 | C1-C2-C4-C5 180°; C4-C5-C6-O7 -1°; C5-C6-O8-C9 -180°; C6-O8-C9-C10 177°; O8-C9-C10-C11 180° | 0.04 |
| 3 | C1-C2-C4-C5 0°; C4-C5-C6-O7 180°; C5-C6-O8-C9 -180°; C6-O8-C9-C10 -180°; O8-C9-C10-C11 180° | 0.06 |
| 4 | C1-C2-C4-C5 1°; C4-C5-C6-O7 -177°; C5-C6-O8-C9 -178°; C6-O8-C9-C10 106°; O8-C9-C10-C11 -63° | 0.43 |
| 5 | C1-C2-C4-C5 179°; C4-C5-C6-O7 179°; C5-C6-O8-C9 179°; C6-O8-C9-C10 -180°; O8-C9-C10-C11 60° | 0.80 |